## Isomers, computed (gas phase, 298.15 K)

### C14H16N2O (±0.03 eV)

isomer: ΔH relative to the lowest isomer listed (eV)
CC(=O)N[C@H](C)c1ccc(N)c2ccccc12: 0.000
N#Cc1ccc([C@@H]2CC[C@@H](C(N)=O)CC2)cc1: 0.225
Nc1ccc(C[C@](N)(O)c2ccccc2)cc1: 0.591
CC(=O)Nc1cccc2ccc(N(C)C)cc12: 0.656
COc1ccc(-c2ccnc(C(C)C)n2)cc1: 1.152
CCO[C@H](Cc1ncccn1)c1ccccc1: 1.432
CN(C)c1cnccc1Cc1ccc(O)cc1: 1.610
CC(C)(C)c1cccc(/C=N/c2ccno2)c1: 2.576

### C11H16N4O2S2 (±0.013 eV)

CC[C@H](C)O[C@@H](c1nnsn1)[C@H](C)c1cc(O)sn1: 0.000
CC[C@H](C)O[C@H](c1nnsn1)[C@@H](C)c1cc(O)sn1: 0.030
CC[C@H](C)O[C@H](c1nnsn1)[C@H](C)c1cc(O)sn1: 0.085
CC[C@H](C)O[C@@H](c1nnsn1)[C@@H](C)c1cc(O)sn1: 0.086

### C8H12BN5O4 (±0.012 eV)

CC(C)(C)N(O)/C(=C(/C#N)B(O)O)c1nnon1: 0.000
CC(C)(C)N(O)/C(=C(\C#N)B(O)O)c1nnon1: 0.209

### C13H17F3O2 (±0.012 eV)

C=C[C@]1(OC(F)(F)F)C[C@H]2[C@@H]3CCOCC[C@@]32C1: 0.000
C=C[C@]1(OC(F)(F)F)C[C@H]2[C@H]3CCOCC[C@]23C1: 0.549

### C5H7NO2 (±0.008 eV)

C[C@](O)(C#N)[C@@H]1CO1: 0.000
C[C@](O)(C#N)[C@H]1CO1: 0.036

### C8H18N2O3 (±0.02 eV)

COC(CNC(C)=O)(OC)N(C)C: 0.000
COC(CN(C)C)(NC(C)=O)OC: 0.131

### C12H12FNO (±0.011 eV)

C=C/C=C(/CF)C(=O)c1ccc(N)cc1: 0.000
C=C/C=C(\CF)C(=O)c1ccc(N)cc1: 0.008

### C8H12O4 (±0.01 eV)

CC#C[C@H](O)[C@H](O)CC(=O)OC: 0.000
CC#C[C@H](O)[C@@H](O)CC(=O)OC: 0.038